# Conformers, calculated (gas phase, atoms numbered as in the SMILES, hydrogens last, from a machine-learned potential, ±0.4 kJ/mol)

## COC(=O)c1ccc([Si](C)(C)C)s1

conformer,shape,energy above the lowest (kJ/mol)
1,C1-O2-C3-O4 0°; O2-C3-C5-C6 -180°; C7-C8-Si9-C10 -1°,0.00
2,C1-O2-C3-O4 0°; O2-C3-C5-C6 180°; C7-C8-Si9-C10 104°,0.15
3,C1-O2-C3-O4 0°; O2-C3-C5-C6 -179°; C7-C8-Si9-C10 37°,0.62
4,C1-O2-C3-O4 0°; O2-C3-C5-C6 0°; C7-C8-Si9-C10 -1°,1.01

## Nc1ccc(/C=N/O)c(F)c1

conformer,shape,energy above the lowest (kJ/mol)
1,H12-N1-C2-C3 157°; C4-C5-C6-N7 0°; C6-N7-O8-H17 -180°,0.00
2,H12-N1-C2-C3 -24°; C4-C5-C6-N7 178°; C6-N7-O8-H17 -180°,9.67

## Nc1ccc(/C=N\O)c(F)c1

conformer,shape,energy above the lowest (kJ/mol)
1,H12-N1-C2-C3 -159°; C4-C5-C6-N7 0°; C6-N7-O8-H17 180°,0.00
2,H12-N1-C2-C3 -158°; C4-C5-C6-N7 129°; C6-N7-O8-H17 180°,12.19

## C/N=C(\CBr)c1ccco1

conformer,shape,energy above the lowest (kJ/mol)
1,N2-C3-C4-Br5 90°; N2-C3-C6-C7 -5°,0.00
2,N2-C3-C4-Br5 91°; N2-C3-C6-C7 -177°,5.17

## CC(=O)/N=C/[S@@](C)=O

conformer,shape,energy above the lowest (kJ/mol)
1,C1-C2-N4-C5 -125°; N4-C5-S6-C7 66°,0.00
2,C1-C2-N4-C5 -120°; N4-C5-S6-C7 88°,0.11

## CC(=O)/N=C\[S@@](C)=O

conformer,shape,energy above the lowest (kJ/mol)
1,C1-C2-N4-C5 -108°; N4-C5-S6-C7 -94°,0.00
2,C1-C2-N4-C5 114°; N4-C5-S6-C7 94°,2.67